Computed heats of reaction (gas phase, 298.15 K, ±3 kJ/mol):

| reaction | type | ΔH (kJ/mol) | ΔG (kJ/mol) |
| --- | --- | --- | --- |
| CC(C)c1ncccc1N + O[N+](=O)[O-] = CC(C)c1nc([N+](=O)[O-])ccc1N + O | nitration of the aromatic ring with nitric acid | -131.3 | -125.7 |
| CC(C)c1ncccc1N + ClCl = CC(C)c1ncc(Cl)cc1N + Cl | chlorination of the aromatic ring | -121.5 | -120.0 |
| CC(C)c1ncccc1N + O[N+](=O)[O-] = CC(C)c1nccc([N+](=O)[O-])c1N + O | nitration of the aromatic ring with nitric acid | -128.3 | -121.2 |
| CC(C)c1ncccc1N + C = CC + CCc1ncccc1N | exchange of groups with methane | 14.7 | 10.2 |
| CC(C)c1ncccc1N(C)C + O[N+](=O)[O-] = CC(C)c1nccc([N+](=O)[O-])c1N(C)C + O | nitration of the aromatic ring with nitric acid | -103.0 | -97.7 |
| CC(C)c1ncccc1N(C)C + ClCl = CC(C)c1ncc(Cl)cc1N(C)C + Cl | chlorination of the aromatic ring | -121.7 | -119.9 |
| CC(C)c1ncccc1N(C)C + O[N+](=O)[O-] = CC(C)c1ncc([N+](=O)[O-])cc1N(C)C + O | nitration of the aromatic ring with nitric acid | -125.1 | -119.5 |
| CC(C)c1ncccc1N(C)C + C = CC + CCc1ncccc1N(C)C | exchange of groups with methane | 17.3 | 12.2 |
| CCc1cccnc1-c1ccccc1 + O[N+](=O)[O-] = CCc1cc([N+](=O)[O-])cnc1-c1ccccc1 + O | nitration of the aromatic ring with nitric acid | -121.9 | -116.0 |
| CCc1cccnc1-c1ccccc1 + ClCl = CCc1c(Cl)ccnc1-c1ccccc1 + Cl | chlorination of the aromatic ring | -123.9 | -119.3 |
| CCc1cccnc1-c1ccccc1 + ClCl = CC(Cl)c1cccnc1-c1ccccc1 + Cl | chlorination of a saturated carbon | -127.8 | -123.9 |
| CCc1cccnc1-c1ccccc1 + C = CC + Cc1cccnc1-c1ccccc1 | exchange of groups with methane | 8.7 | 5.4 |
| CCc1cccnc1C + ClCl = CCc1ccc(Cl)nc1C + Cl | chlorination of the aromatic ring | -130.3 | -128.5 |
| CCc1cccnc1C + ClCl = CCc1cc(Cl)cnc1C + Cl | chlorination of the aromatic ring | -120.8 | -119.1 |
| CCc1cccnc1C + O[N+](=O)[O-] = CCc1c([N+](=O)[O-])ccnc1C + O | nitration of the aromatic ring with nitric acid | -108.7 | -103.0 |
| CCc1cccnc1C + O[N+](=O)[O-] = CCc1cc([N+](=O)[O-])cnc1C + O | nitration of the aromatic ring with nitric acid | -123.8 | -117.8 |
| CCc1cccnc1C(C)(C)C + ClCl = CC(Cl)c1cccnc1C(C)(C)C + Cl | chlorination of a saturated carbon | -126.0 | -123.5 |
| CCc1cccnc1C(C)(C)C + O[N+](=O)[O-] = CCc1cc([N+](=O)[O-])cnc1C(C)(C)C + O | nitration of the aromatic ring with nitric acid | -123.7 | -118.2 |
| CCc1cccnc1C(C)(C)C + ClCl = CC(C)(C)c1ncccc1CCCl + Cl | chlorination of a saturated carbon | -121.1 | -119.1 |
| CCc1cccnc1C(C)(C)C + O[N+](=O)[O-] = CCc1ccc([N+](=O)[O-])nc1C(C)(C)C + O | nitration of the aromatic ring with nitric acid | -128.2 | -122.5 |
| CCc1cccnc1C=O + C = CC + Cc1cccnc1C=O | exchange of groups with methane | 9.8 | 5.3 |
| CCc1cccnc1C=O + ClCl = CC(Cl)c1cccnc1C=O + Cl | chlorination of a saturated carbon | -123.4 | -120.5 |
| CCc1cccnc1C=O + ClCl = O=Cc1ncccc1CCCl + Cl | chlorination of a saturated carbon | -122.7 | -120.0 |
| CCc1cccnc1C=O + O = CCc1cccnc1C(O)O | hydration of the carbonyl group | -29.9 | 18.0 |